## Conformers of C(=N\c1cccnc1)/N1CC[C@@H]2SCC[C@H]21, calculated (isolated molecules, atoms numbered as in the SMILES, hydrogens last, ±0.004 eV)

conformer: shape, relative energy (eV)
1: C1-N2-C3-C4 -139°; N2-C1-N9-C10 -9°, 0.000
2: C1-N2-C3-C4 139°; N2-C1-N9-C10 155°, 0.011